Conformers (computed, gas phase, atoms numbered as in the SMILES, hydrogens last, machine-learned potential, ±0.4 kJ/mol):

CCO[C@@H]1CCN[C@H](C(=O)Nc2ncns2)C1

conformer,shape,ΔE (kJ/mol)
1,C1-C2-O3-C4 173°; C2-O3-C4-C5 -167°; N7-C8-C9-O10 158°; C8-C9-N11-C12 -176°; C9-N11-C12-N13 179°; O3 on C4 equatorial; C9 on C8 equatorial,0.00
2,C1-C2-O3-C4 -165°; C2-O3-C4-C5 -67°; N7-C8-C9-O10 73°; C8-C9-N11-C12 174°; C9-N11-C12-N13 -176°; O3 on C4 axial; C9 on C8 axial; hydrogen bond N11-H···O3 1.75 Å,0.69
3,C1-C2-O3-C4 -173°; C2-O3-C4-C5 -70°; N7-C8-C9-O10 38°; C8-C9-N11-C12 -177°; C9-N11-C12-N13 179°; O3 on C4 equatorial; C9 on C8 equatorial,12.51
4,C1-C2-O3-C4 -84°; C2-O3-C4-C5 -86°; N7-C8-C9-O10 43°; C8-C9-N11-C12 -177°; C9-N11-C12-N13 180°; O3 on C4 equatorial; C9 on C8 equatorial,17.70
5,C1-C2-O3-C4 -112°; C2-O3-C4-C5 -168°; N7-C8-C9-O10 45°; C8-C9-N11-C12 -178°; C9-N11-C12-N13 -180°; O3 on C4 equatorial; C9 on C8 equatorial,20.75

c1csc([C@@H]2CN2)c1

conformer,shape,ΔE (kJ/mol)
1,S3-C4-C5-C6 -109°,0.00
2,S3-C4-C5-C6 155°,1.67
3,S3-C4-C5-C6 -55°,3.43

N#CCC1=CCC[C@@H]1Cl

conformer,shape,ΔE (kJ/mol)
1,C2-C3-C4-C5 -4°,0.00
2,C2-C3-C4-C5 -124°,1.23
3,C2-C3-C4-C5 104°,12.64

CC(=O)OC[C@@H](C)CC(C)C

conformer,shape,ΔE (kJ/mol)
1,C1-C2-O4-C5 -179°; C2-O4-C5-C6 83°; O4-C5-C6-C7 60°; C5-C6-C8-C9 179°; C6-C8-C9-C10 179°,0.00
2,C1-C2-O4-C5 179°; C2-O4-C5-C6 -83°; O4-C5-C6-C7 177°; C5-C6-C8-C9 179°; C6-C8-C9-C10 180°,0.39
3,C1-C2-O4-C5 -180°; C2-O4-C5-C6 -179°; O4-C5-C6-C7 63°; C5-C6-C8-C9 179°; C6-C8-C9-C10 179°,0.46
4,C1-C2-O4-C5 180°; C2-O4-C5-C6 180°; O4-C5-C6-C7 -62°; C5-C6-C8-C9 176°; C6-C8-C9-C10 179°,1.64
5,C1-C2-O4-C5 -180°; C2-O4-C5-C6 178°; O4-C5-C6-C7 164°; C5-C6-C8-C9 63°; C6-C8-C9-C10 59°,3.95